**Calculated geometry (isolated molecules, Å, at the energy minimum)**

**O=C(Cc1ccno1)c1ccc2cncnc2c1, C13H9N3O2**

Rotational constants (GHz): 0.729, 0.283, 0.224

27
C13H9N3O2
C -0.6713 -0.0243 0.4109
H 0.7594 -1.2301 2.4927
O 2.1023 0.8141 2.2575
H -0.2920 -2.5500 -1.8154
H 2.1316 -2.2978 2.1579
H -3.7111 0.6841 -2.9628
C -0.1809 -1.1731 -0.1665
C -1.7128 -0.9645 -2.0273
C 3.3895 -0.0161 0.6611
N 2.9641 1.8432 1.8823
C 3.7151 1.3360 0.9403
N -2.1919 1.8259 0.3556
C 0.9143 -1.9715 0.4635
C 2.3747 -0.2780 1.5219
C -1.7123 0.6916 -0.2264
C -0.7082 -1.6451 -1.3983
H 4.4682 1.9592 0.4888
H -3.5404 3.3467 0.1645
C -3.2662 0.9910 -2.0220
H -0.2895 0.3762 1.3394
O 1.3263 -2.9846 -0.0604
H -2.1192 -1.3164 -2.9662
C -2.2309 0.2182 -1.4470
C -3.1515 2.4438 -0.2860
C 1.5298 -1.4813 1.7653
H 3.8310 -0.6821 -0.0570
N -3.7282 2.0850 -1.4665

**O=C(Cc1ccon1)[C@@]12CCCC[C@@H]1CCCN2, C14H20N2O2**

Rotational constants (GHz): 0.703, 0.312, 0.309

38
C14H20N2O2
H -0.3729 -2.7926 -0.5719
C 1.9335 3.1472 0.3461
H -1.0112 3.1861 0.2198
C 3.0009 3.2828 -0.4724
C -0.4972 2.3178 -0.1912
H -2.4206 -2.8690 -1.9385
C -2.0677 -1.9193 -1.5347
H 1.8925 0.2093 -0.2158
C 1.7473 -1.6780 0.7873
O -0.3437 1.5924 2.0537
C -2.3127 -0.2534 0.3088
N -0.4701 -1.1153 1.6428
H 1.9958 -1.1590 -1.3048
H -3.8782 -1.5284 -0.4131
H -2.5872 0.5416 -0.3908
H -0.0301 -2.2162 -2.1974
H 1.3461 -0.1956 2.2841
C -0.7872 -0.2194 0.5404
H 4.0166 3.6005 -0.3175
H -1.0037 1.9964 -1.0971
H -0.9814 -0.8018 2.4591
H -2.2811 -1.1533 -2.2874
H 2.8113 -1.6746 1.0279
C 1.4810 -0.7839 -0.4182
H -2.6219 -2.3695 0.4903
H 1.0640 -1.8504 2.8266
N 1.3448 2.5552 -1.7571
H -0.1505 0.0909 -1.4935
C -0.5032 1.2498 0.9020
C -2.8018 -1.5840 -0.2449
C -0.0162 -0.6697 -0.7194
C 0.9106 2.6840 -0.5288
H 1.8629 3.3299 1.4023
C 0.9550 -1.1742 1.9792
H 1.4660 -2.7093 0.5715
H -2.8028 -0.0228 1.2586
C -0.5692 -1.9835 -1.2765
O 2.6825 2.9393 -1.7295